One bond to hydrogen stretched or pressed: calculated positions (Å) and forces (eV/Å, ±0.009); atoms in the order of the SMILES, hydrogens last

| molecule | bond | relaxed length (Å) | length (Å) | force on H, away from its neighbour (eV/Å) | energy above the relaxed shape (eV) |
| --- | --- | --- | --- | --- | --- |
| C=C[C@H](S/C=C\C(=O)O)c1ccc(C#N)cc1 | C1–H19 | 1.079 | 1.295 | -4.222 | 0.556 |
| C=C(C)[C@H]1NC(=O)[C@@H]1C(=O)O | N5–H18 | 1.007 | 1.309 | -5.577 | 1.147 |

**C=C[C@H](S/C=C\C(=O)O)c1ccc(C#N)cc1**

atom x y z Fx Fy Fz
C1 0.130 -1.490 2.805 2.229 -0.562 2.999
C2 0.502 -0.663 1.828 0.193 -0.020 0.225
C3 -0.331 -0.401 0.615 -0.016 -0.030 -0.014
S4 0.518 -0.955 -0.921 0.006 -0.010 -0.010
C5 0.659 -2.640 -0.552 -0.014 0.032 0.025
C6 1.182 -3.583 -1.354 0.025 -0.035 -0.030
C7 1.715 -3.245 -2.671 -0.008 0.045 -0.008
O8 1.746 -2.128 -3.137 -0.001 -0.031 0.014
O9 2.182 -4.323 -3.334 0.003 -0.022 0.009
C10 -0.631 1.065 0.429 -0.015 0.034 0.010
C11 0.395 1.981 0.186 -0.019 0.003 0.000
C12 0.113 3.330 0.031 0.003 -0.033 0.004
C13 -1.207 3.776 0.120 0.012 0.024 0.005
C14 -1.505 5.171 -0.035 0.006 -0.021 0.004
N15 -1.748 6.296 -0.155 -0.002 0.021 -0.006
C16 -2.238 2.869 0.360 0.012 -0.039 -0.006
C17 -1.945 1.521 0.510 0.010 0.016 -0.007
H18 -0.819 -2.011 2.765 0.079 -0.055 0.172
H19 0.880 -1.693 3.841 -2.448 0.659 -3.376
H20 1.454 -0.147 1.879 -0.009 0.010 -0.016
H21 -1.271 -0.947 0.691 -0.025 -0.007 0.000
H22 0.292 -2.926 0.426 0.002 -0.003 0.005
H23 1.223 -4.612 -1.031 -0.006 0.010 -0.001
H24 2.510 -3.996 -4.180 0.001 0.007 -0.010
H25 1.417 1.638 0.105 0.008 -0.001 0.002
H26 0.906 4.038 -0.161 0.001 0.010 0.000
H27 -3.257 3.221 0.423 -0.017 0.004 0.004
H28 -2.744 0.817 0.693 -0.012 -0.007 0.004

**C=C(C)[C@H]1NC(=O)[C@@H]1C(=O)O**

atom x y z Fx Fy Fz
C1 0.199 2.483 0.081 -0.008 -0.018 0.015
C2 0.767 1.280 -0.004 -0.026 0.003 0.015
C3 2.049 1.013 -0.733 0.021 -0.029 0.013
C4 0.154 0.064 0.613 0.231 0.055 -0.013
N5 -1.101 0.245 1.363 -0.924 2.025 4.566
C6 -1.810 -0.662 0.643 -0.339 -0.036 0.329
O7 -2.891 -1.187 0.761 0.010 -0.028 -0.067
C8 -0.655 -0.864 -0.339 0.051 0.243 0.152
C9 -0.214 -2.295 -0.517 -0.020 -0.069 0.061
O10 0.931 -2.622 -0.649 -0.007 0.014 -0.016
O11 -1.219 -3.182 -0.548 0.062 -0.008 -0.016
H12 0.654 3.344 -0.386 0.013 0.014 -0.014
H13 -0.730 2.631 0.613 0.000 -0.011 0.001
H14 2.406 1.906 -1.239 0.001 0.010 -0.008
H15 1.920 0.215 -1.467 0.001 0.011 0.002
H16 2.820 0.672 -0.039 -0.004 0.002 -0.009
H17 0.897 -0.505 1.173 0.026 -0.016 -0.001
H18 -1.334 0.748 2.549 0.965 -2.207 -5.030
H19 -0.847 -0.417 -1.314 -0.006 0.019 0.007
H20 -2.049 -2.751 -0.288 -0.046 0.026 0.016